# Bond dissociation enthalpy by substituent (computed, isolated molecules, 298.15 K, from a machine-learned potential, ±0.5 kcal/mol)

substituent: molecule; product; bond dissociation enthalpy (kcal/mol)
- chloro: O=C(CCl)CB(O)O; O=C([CH]B(O)O)CCl + [H]; 91.8
- chloromethyl: O=C(CCCl)CB(O)O; O=C([CH]B(O)O)CCCl + [H]; 92.0
- methyl: CCC(=O)CB(O)O; CCC(=O)[CH]B(O)O + [H]; 92.2
- hydroxymethyl: O=C(CCO)CB(O)O; O=C([CH]B(O)O)CCO + [H]; 92.3
- hydroxy: O=C(CO)CB(O)O; O=C([CH]B(O)O)CO + [H]; 92.4

- methylthio: CSc1cccc(NCN)c1; CSc1[c]ccc(NCN)c1 + [H]; 113.3
- methoxycarbonyl: COC(=O)c1cccc(NCN)c1; COC(=O)c1[c]ccc(NCN)c1 + [H]; 114.7
- carboxy: NCNc1cccc(C(=O)O)c1; NCNc1cc[c]c(C(=O)O)c1 + [H]; 114.9
- trifluoromethyl: NCNc1cccc(C(F)(F)F)c1; NCNc1cc[c]c(C(F)(F)F)c1 + [H]; 115.3
- nitro: NCNc1cccc([N+](=O)[O-])c1; NCNc1cc[c]c([N+](=O)[O-])c1 + [H]; 116.5